# Enthalpies of homolysis (computed, isolated molecules, 298.15 K, ±2 kJ/mol)

## O=C(CC1CCC1)C1CC2CNCCC2N1

| bond | radicals formed | enthalpy of homolysis (kJ/mol) |
| --- | --- | --- |
| C-C | O=[C]C1CC2CNCCC2N1 + [CH2]C1CCC1 | 353.4 |
| C-C | [CH2]C(=O)C1CC2CNCCC2N1 + [CH]1CCC1 | 358.8 |
| C-C | O=[C]CC1CCC1 + [CH]1CC2CNCCC2N1 | 319.4 |
| C-H | O=C([CH]C1CCC1)C1CC2CNCCC2N1 + [H] | 385.0 |
| C-H | O=C(C[C]1CCC1)C1CC2CNCCC2N1 + [H] | 412.4 |
| C-H | O=C(CC1[CH]CC1)C1CC2CNCCC2N1 + [H] | 417.8 |
| C-H | O=C(CC1C[CH]C1)C1CC2CNCCC2N1 + [H] | 422.3 |
| C-H | O=C(CC1CCC1)[C]1CC2CNCCC2N1 + [H] | 311.6 |
| C-H | O=C(CC1CCC1)C1[CH]C2CNCCC2N1 + [H] | 408.1 |
| C-H | O=C(CC1CCC1)C1C[C]2CNCCC2N1 + [H] | 410.9 |
| C-H | O=C(CC1CCC1)C1CC2[CH]NCCC2N1 + [H] | 385.1 |
| N-H | O=C(CC1CCC1)C1CC2C[N]CCC2N1 + [H] | 394.9 |
| C-H | O=C(CC1CCC1)C1CC2CN[CH]CC2N1 + [H] | 391.9 |
| C-H | O=C(CC1CCC1)C1CC2CNC[CH]C2N1 + [H] | 419.7 |
| C-H | O=C(CC1CCC1)C1CC2CNCC[C]2N1 + [H] | 382.7 |
| N-H | O=C(CC1CCC1)C1CC2CNCCC2[N]1 + [H] | 398.5 |

## C=CCC1C2C(CC(=O)O)C12

| bond | radicals formed | enthalpy of homolysis (kJ/mol) |
| --- | --- | --- |
| C-C | [CH]=C + [CH2]C1C2C(CC(=O)O)C12 | 406.1 |
| C-C | [CH2]C=C + O=C(O)CC1C2[CH]C21 | 312.3 |
| C-C | C=CCC1C2[CH]C21 + [CH2]C(=O)O | 359.6 |
| C-C | [CH2]C1C2C(CC=C)C12 + O=[C]O | 372.1 |
| C-O | C=CCC1C2C(C[C]=O)C12 + [OH] | 455.0 |
| C-H | [CH]=CCC1C2C(CC(=O)O)C12 + [H] | 465.2 |
| C-H | C=[C]CC1C2C(CC(=O)O)C12 + [H] | 453.0 |
| C-H | C=C[CH]C1C2C(CC(=O)O)C12 + [H] | 348.5 |
| C-H | C=CC[C]1C2C(CC(=O)O)C12 + [H] | 409.5 |
| C-H | C=CCC1[C]2C(CC(=O)O)C21 + [H] | 469.5 |
| C-H | C=CCC1C2[C](CC(=O)O)C12 + [H] | 411.7 |
| C-H | C=CCC1C2C([CH]C(=O)O)C12 + [H] | 381.6 |
| O-H | C=CCC1C2C(CC([O])=O)C12 + [H] | 457.8 |

## O=C(O)C1CCCC(C2CC2)C1

| bond | radicals formed | enthalpy of homolysis (kJ/mol) |
| --- | --- | --- |
| C-O | O=[C]C1CCCC(C2CC2)C1 + [OH] | 456.4 |
| C-C | O=[C]O + [CH]1CCCC(C2CC2)C1 | 385.0 |
| C-C | O=C(O)C1C[CH]CCC1 + [CH]1CC1 | 412.0 |
| O-H | [O]C(=O)C1CCCC(C2CC2)C1 + [H] | 457.0 |
| C-H | O=C(O)[C]1CCCC(C2CC2)C1 + [H] | 378.9 |
| C-H | O=C(O)C1[CH]CCC(C2CC2)C1 + [H] | 417.9 |
| C-H | O=C(O)C1C[CH]CC(C2CC2)C1 + [H] | 414.3 |
| C-H | O=C(O)C1CC[CH]C(C2CC2)C1 + [H] | 416.5 |
| C-H | O=C(O)C1CCC[C](C2CC2)C1 + [H] | 403.2 |
| C-H | O=C(O)C1CCCC([C]2CC2)C1 + [H] | 446.1 |
| C-H | O=C(O)C1CCCC(C2[CH]C2)C1 + [H] | 455.4 |
| C-H | O=C(O)C1[CH]C(C2CC2)CCC1 + [H] | 418.7 |

## O=C1C=C(c2ccc([N+](=O)[O-])cc2)C(=O)O1

| bond | radicals formed | enthalpy of homolysis (kJ/mol) |
| --- | --- | --- |
| C-C | O=C1[C]=CC(=O)O1 + O=[N+]([O-])c1cc[c]cc1 | 523.5 |
| C-H | O=C1[C]=C(c2ccc([N+](=O)[O-])cc2)C(=O)O1 + [H] | 495.5 |
| C-H | O=C1C=C(c2[c]cc([N+](=O)[O-])cc2)C(=O)O1 + [H] | 473.0 |
| C-H | O=C1C=C(c2c[c]c([N+](=O)[O-])cc2)C(=O)O1 + [H] | 485.3 |
| C-N | O=C1C=C(c2cc[c]cc2)C(=O)O1 + O=[N+][O-] | 300.2 |

## CN(C)CNC(=O)OCC#N

| bond | radicals formed | enthalpy of homolysis (kJ/mol) |
| --- | --- | --- |
| C-N | [CH3] + C[N]CNC(=O)OCC#N | 336.8 |
| C-N | C[N]C + [CH2]NC(=O)OCC#N | 323.6 |
| C-N | [CH2]N(C)C + N#CCOC([NH])=O | 388.5 |
| C-N | CN(C)C[NH] + N#CCO[C]=O | 440.9 |
| C-O | CN(C)CN[C]=O + N#CC[O] | 418.4 |
| C-O | CN(C)CNC([O])=O + [CH2]C#N | 322.4 |
| C-C | [CH2]OC(=O)NCN(C)C + [C]#N | 480.2 |
| C-H | [CH2]N(C)CNC(=O)OCC#N + [H] | 385.6 |
| C-H | CN(C)[CH]NC(=O)OCC#N + [H] | 394.8 |
| N-H | CN(C)C[N]C(=O)OCC#N + [H] | 459.5 |
| C-H | CN(C)CNC(=O)O[CH]C#N + [H] | 378.6 |

## COCC=CCC(N)=O

| bond | radicals formed | enthalpy of homolysis (kJ/mol) |
| --- | --- | --- |
| C-O | [CH3] + NC(=O)CC=CC[O] | 355.1 |
| C-O | C[O] + [CH2]C=CCC(N)=O | 298.6 |
| C-C | [CH2]OC + [CH]=CCC(N)=O | 414.3 |
| C-C | [CH]=CCOC + [CH2]C(N)=O | 415.2 |
| C-C | [CH2]C=CCOC + N[C]=O | 309.9 |
| C-N | COCC=CC[C]=O + [NH2] | 418.8 |
| C-H | [CH2]OCC=CCC(N)=O + [H] | 406.4 |
| C-H | CO[CH]C=CCC(N)=O + [H] | 340.0 |
| C-H | COC[C]=CCC(N)=O + [H] | 458.0 |
| C-H | COCC=[C]CC(N)=O + [H] | 455.2 |
| C-H | COCC=C[CH]C(N)=O + [H] | 348.8 |
| N-H | COCC=CCC([NH])=O + [H] | 476.7 |

## Cc1cnnnc1

| bond | radicals formed | enthalpy of homolysis (kJ/mol) |
| --- | --- | --- |
| C-C | [CH3] + [c]1cnnnc1 | 432.6 |
| C-H | [CH2]c1cnnnc1 + [H] | 378.7 |
| C-H | Cc1[c]nnnc1 + [H] | 445.7 |

## N#CC1CCCC(C#N)N1

| bond | radicals formed | enthalpy of homolysis (kJ/mol) |
| --- | --- | --- |
| C-C | [C]#N + N#CC1CCC[CH]N1 | 467.3 |
| C-H | N#C[C]1CCCC(C#N)N1 + [H] | 355.2 |
| C-H | N#CC1[CH]CCC(C#N)N1 + [H] | 426.1 |
| C-H | N#CC1C[CH]CC(C#N)N1 + [H] | 418.0 |
| N-H | N#CC1CCCC(C#N)[N]1 + [H] | 414.5 |